# Computed dissociation curves (gas phase, molecules kept rigid in the shapes that they have in contact, zero with the same shapes far apart, from a machine-learned potential, ±0.4 kJ/mol)

## CCC[C@@H]1CO1 and fluorobenzene (Fc1ccccc1), O···C

distance (Å)  energy (kJ/mol)
2.91          -5.8
3.11          -14.5
3.31          -16.4
3.51          -15.5
3.71          -13.5
4.01          -10.3
4.31          -7.7
4.81          -4.7
5.31          -2.9
6.31          -1.3
7.31          -0.7
9.31          -0.3

## FC1C=C1 and furan (c1ccoc1), C···O

distance (Å)  energy (kJ/mol)
2.83          -4.7
3.03          -12.4
3.23          -14.1
3.43          -13.3
3.63          -11.6
3.93          -8.9
4.23          -6.6
4.73          -4.1
5.23          -2.6
6.23          -1.2
7.23          -0.7
9.23          -0.2

## N=C=NCS and formaldehyde (C=O), N···C

distance (Å)  energy (kJ/mol)
2.52          -15.6
2.72          -23.5
2.92          -25.4
3.12          -24.2
3.32          -21.8
3.62          -17.5
3.92          -13.6
4.42          -8.6
4.92          -5.5
5.92          -2.3
6.92          -1.2
8.92          -0.4

## water (O) and hydrogen fluoride (F), O···H

distance (Å)  energy (kJ/mol)
1.31          -3.7
1.51          -31.6
1.71          -37.2
1.91          -34.5
2.11          -29.3
2.41          -21.7
2.71          -15.7
3.21          -9.4
3.71          -6.0
4.71          -2.8
5.71          -1.5
7.71          -0.6

## C/C=C/O and fluorobenzene (Fc1ccccc1), H···C

distance (Å)  energy (kJ/mol)
1.99          -7.6
2.19          -16.1
2.39          -18.1
2.59          -17.0
2.79          -14.9
3.09          -11.4
3.39          -8.5
3.89          -5.3
4.39          -3.3
5.39          -1.5
6.39          -0.8
8.39          -0.3

## O=[N+]([O-])CCBr and N-methylacetamide (CNC(C)=O), C···O

distance (Å)  energy (kJ/mol)
2.53          -20.8
2.73          -37.0
2.93          -40.6
3.13          -38.6
3.33          -34.2
3.63          -27.1
3.93          -20.9
4.43          -13.5
4.93          -9.0
5.93          -4.4
6.93          -2.4
8.93          -0.9